Calculated geometry (isolated molecules, Å, at the energy minimum):

26
C8H13NO4
C -2.9318 0.6321 2.3879
N 0.0694 -0.7965 -0.9639
O 1.0225 1.0563 -2.0215
O 1.6515 1.6399 0.0588
H -0.1620 -3.3721 -1.0170
H 2.9219 2.7654 -2.5348
C -0.1889 0.5194 -1.4678
H 0.6280 -4.1647 0.3802
O -2.8063 -0.0108 0.0968
H -0.5670 -0.6016 2.2873
H -3.9322 0.9702 2.1382
H -2.9899 -0.1788 3.1148
C -2.2333 0.1330 1.1521
H -0.8699 0.4522 -2.3097
O 0.0091 -2.2887 0.7425
H 3.8259 2.4120 -1.0408
C -0.1958 -1.0548 0.2482
C -0.7499 -0.1545 1.3120
H 1.4869 -2.9167 -0.5707
C 1.8836 1.5599 -1.1231
H -0.5759 1.2276 -0.7374
C 0.5251 -3.2444 -0.1841
H -2.3613 1.4382 2.8485
H 3.6094 1.1668 -2.2974
C 3.1497 2.0098 -1.7861
H -0.2187 0.8009 1.2872
SMILES: CO/C(CC(C)=O)=N/COC(C)=O